Computed forces (±0.2 kcal/mol/Å), one bond to hydrogen stretched or pressed. Atoms in the order of the SMILES, hydrogens last

molecule                     bond    relaxed length (Å)  length (Å)  force on H, away from its neighbour (kcal/mol/Å)  energy above the relaxed shape (kcal/mol)
O[C@H](CF)[C@@H](O)Cc1ccco1  C2–H14  1.098               1.010       81.4                                              3.3